Heats of reaction, computed (isolated molecules, 298.15 K, from a machine-learned potential, ±2 kJ/mol)

reaction: heat of reaction (kJ/mol)
CCC1=CC(S)C1 + bromine (BrBr) ⇌ CCC1(Br)CC(S)C1Br: -140
CCC1=CC(S)C1 + water (O) ⇌ CCC1CC(S)C1O: -60
CCC1=CC(S)C1 + hydrogen bromide (Br) ⇌ CCC1CC(S)C1Br: -87
CCC1=CC(S)C1 + methane (C) ⇌ ethane (CC) + CC1=CC(S)C1: 10
CC(F)CCC(=O)O ⇌ CCC(C)F + carbon dioxide (O=C=O): -25
CC(F)CCC(=O)O + methane (C) ⇌ CC(C)F + propionic acid (CCC(=O)O): 12
CC(F)CCC(=O)O + methanol (CO) ⇌ COC(=O)CCC(C)F + water (O): -20
CC(F)CCC(=O)O + chlorine (ClCl) ⇌ CC(F)C(Cl)CC(=O)O + hydrogen chloride (Cl): -117